Computed isomers (isolated molecules, 298.15 K, machine-learned potential, ±0.8 kcal/mol):

C18H22N4O:

| isomer | ΔH relative to the lowest isomer listed (kcal/mol) |
| --- | --- |
| CN1CCCc2ncc(C(=O)c3nc4c([nH]3)CCCCC4)cc21 | 3.6 |
| O=C(N[C@H]1CCN[C@H]2CCC[C@H]2C1)c1ncnc2ccccc12 | 0.0 |

C3F5N3S:

| isomer | ΔH relative to the lowest isomer listed (kcal/mol) |
| --- | --- |
| FC(F)(F)C(F)(F)c1nnns1 | 12.9 |
| FC(F)(F)C(F)(F)c1nnsn1 | 0.0 |